Isomers of C11H14 (computed, gas phase, 298.15 K, machine-learned potential, ±0.009 eV):

isomer              enthalpy above the lowest of these (eV)
CC/C=C/c1cccc(C)c1  0.000
CC/C=C\c1cccc(C)c1  0.085